Geometry, computed (isolated molecules, Å, at the energy minimum)

17
C6H4F3N3O
H -2.6705 -1.7760 1.1159
N -0.8885 -0.1710 1.8127
C 0.0994 0.6887 2.0899
C 0.9772 1.0961 1.1120
O 0.8121 -0.2201 -2.9198
C 1.7516 1.0176 -1.2513
C 0.8403 0.6083 -0.1911
F -2.8581 -1.0438 -0.7312
C -2.0682 -1.5603 0.2374
H 2.5356 1.7140 -0.9961
F -1.5437 -2.7122 -0.2395
H 0.1898 1.0548 3.1032
C -0.9579 -0.5912 0.5586
H 0.2280 -0.4580 -2.1674
F 1.9538 1.9514 1.4047
N 1.7539 0.6528 -2.4914
N -0.1550 -0.2512 -0.4467

Structure: O/N=C\c1nc(C(F)F)ncc1F